# Isomers (computed, isolated molecules, 298.15 K)

## C15H28F3N3O2S (±0.3 kcal/mol)

{"isomer": "CO[C@H]1C[C@](N)(NC[C@H]2CC[C@@H](N(C)C)OC2)CS[C@@H]1C(F)(F)F", "relative_enthalpy_kcal_per_mol": 0.0}
{"isomer": "CO[C@H]1C[C@](N)(NC[C@@H]2CC[C@H](N(C)C)OC2)CS[C@H]1C(F)(F)F", "relative_enthalpy_kcal_per_mol": 0.7}
{"isomer": "CO[C@H]1C[C@](N)(NC[C@H]2CC[C@@H](N(C)C)OC2)CS[C@H]1C(F)(F)F", "relative_enthalpy_kcal_per_mol": 0.8}
{"isomer": "CO[C@H]1C[C@](N)(NC[C@H]2CC[C@H](N(C)C)OC2)CS[C@H]1C(F)(F)F", "relative_enthalpy_kcal_per_mol": 1.1}

## C6H9BO4 (±0.2 kcal/mol)

{"isomer": "C=CCOC(=O)/C=C\\B(O)O", "relative_enthalpy_kcal_per_mol": 0.0}
{"isomer": "C=CCOC(=O)/C=C/B(O)O", "relative_enthalpy_kcal_per_mol": 3.4}

## C8H15NO (±0.2 kcal/mol)

{"isomer": "C=C[C@H](CN)C[C@@H](O)C=C", "relative_enthalpy_kcal_per_mol": 0.0}
{"isomer": "C=C[C@H](CN)C[C@H](O)C=C", "relative_enthalpy_kcal_per_mol": 0.4}

## C10H15NO (±0.5 kcal/mol)

{"isomer": "CC(C)(C)[C@H](C=O)/C=C/CC#N", "relative_enthalpy_kcal_per_mol": 0.0}
{"isomer": "C=CO[C@H](/C=C/C(C)C)CC#N", "relative_enthalpy_kcal_per_mol": 16.0}
{"isomer": "CC#C/C=C\\N(C)CCC(C)=O", "relative_enthalpy_kcal_per_mol": 31.9}
{"isomer": "CC#CCN(C)/C=C/CC(C)=O", "relative_enthalpy_kcal_per_mol": 36.9}
{"isomer": "C=CO[C@H](C#CC)/C=C/N(C)C", "relative_enthalpy_kcal_per_mol": 61.5}
{"isomer": "C#CC/C=C/[C@H](OC=C)N(C)C", "relative_enthalpy_kcal_per_mol": 64.0}

## C14H13NO (±0.7 kcal/mol)

{"isomer": "NC(=O)c1cccc(Cc2ccccc2)c1", "relative_enthalpy_kcal_per_mol": 0.0}
{"isomer": "CC(=O)c1cncc(Cc2ccccc2)c1", "relative_enthalpy_kcal_per_mol": 18.0}
{"isomer": "c1ccc(O[C@H]2CCc3ccncc32)cc1", "relative_enthalpy_kcal_per_mol": 26.0}
{"isomer": "C=Cc1ncccc1-c1ccc(OC)cc1", "relative_enthalpy_kcal_per_mol": 39.7}

## C8H10O3 (±0.2 kcal/mol)

{"isomer": "O=C[C@H](O)/C=C\\C(=O)C1CC1", "relative_enthalpy_kcal_per_mol": 0.0}
{"isomer": "O=C[C@H](O)/C=C/C(=O)C1CC1", "relative_enthalpy_kcal_per_mol": 0.5}